Electron affinities of radicals, computed (gas phase, 298.15 K, ±0.5 kcal/mol):

radical	anion	electron affinity (kcal/mol)
FC(F)C1=N[N]N=C1S	FC(F)c1n[n-]nc1S	85.3
FC(F)c1n[nH]nc1[S]	FC(F)c1n[nH]nc1[S-]	68.2
O=C([CH]c1cccs1)NO	O=C([CH-]c1cccs1)NO	49.2
O=C(Cc1cccs1)[N]O	O=C(Cc1cccs1)[N-]O	62.2
[O]NC(=O)Cc1cccs1	O=C(Cc1cccs1)N[O-]	44.9
[CH2]C(=O)Oc1ccc2cccc(C(N)=O)c2c1	[CH2-]C(=O)Oc1ccc2cccc(C(N)=O)c2c1	60.3
CC(=O)Oc1ccc2cccc(C([NH])=O)c2c1	CC(=O)Oc1ccc2cccc(C([NH-])=O)c2c1	75.1
CC#C[CH]C(=O)NC	CC#C[CH-]C(=O)NC	37.6
CC#CCC(=O)[N]C	CC#CCC(=O)[N-]C	62.3